Computed positions (bohr) and forces (hartree/bohr, ±0.00018), a distorted molecule. Atoms in the order of the SMILES, hydrogens last

NC/C=C/C=N\c1ccco1:

Energy above the relaxed shape: 0.0878 hartree

{"atoms": ["N", "C", "C", "C", "C", "N", "C", "C", "C", "C", "O", "H", "H", "H", "H", "H", "H", "H", "H", "H", "H"],
 "positions": [[3.336, -5.347, 1.024], [1.199, -5.703, 2.381], [-0.829, -3.701, 2.683], [-0.908, -1.488, 1.47], [-2.841, 0.15, 1.619], [-3.217, 2.576, 0.812], [-1.612, 3.497, -1.025], [-1.923, 5.84, -2.174], [0.135, 6.213, -3.669], [1.728, 4.301, -3.508], [0.629, 2.542, -1.956], [4.339, -3.791, 1.404], [2.798, -5.227, -0.935], [0.364, -7.518, 1.98], [2.034, -6.058, 4.575], [-2.31, -4.069, 3.801], [0.82, -1.089, 0.0], [-4.256, -0.341, 2.874], [-3.524, 7.086, -1.816], [0.692, 7.961, -5.193], [3.462, 3.802, -4.353]],
 "forces": [[0.0274, 0.0052, -0.102], [-0.0212, -0.0065, 0.1224], [0.0501, 0.0019, -0.0436], [0.119, -0.0327, -0.0734], [-0.0486, 0.1141, -0.0032], [0.0308, -0.0705, -0.0144], [0.0001, 0.0399, -0.0105], [-0.0443, -0.0084, 0.0341], [0.0432, 0.1068, -0.0947], [-0.016, -0.0351, 0.0189], [0.008, -0.0238, 0.02], [0.0006, 0.0085, 0.0054], [0.0196, -0.0005, 0.0371], [-0.0068, -0.0053, -0.0049], [-0.0284, 0.0074, -0.0478], [-0.0525, -0.0219, 0.046], [-0.0462, -0.0071, 0.041], [-0.031, -0.0123, 0.0257], [0.0083, -0.0061, -0.0028], [-0.0242, -0.0496, 0.0526], [0.012, -0.004, -0.006]]}